# Reaction enthalpies from bond strengths (calculated, gas phase, 298.15 K, bond dissociation enthalpies in kJ/mol, ±2 kJ/mol)

CC(C)(C)C1CCSC1 + OO → CC(C)(C)O + OC1CCSC1: ΔH -242 kJ/mol
  broken: C-C in CC(C)(C)C1CCSC1 349, O-O in OO 210
  formed: C-O in CC(C)(C)O 402, C-O in OC1CCSC1 399